# Enthalpies of homolysis, calculated (isolated molecules, 298.15 K, some bonds left out, from a machine-learned potential, ±0.5 kcal/mol)

## COC(=O)N1CCCO1

bond: radicals formed, enthalpy of homolysis (kcal/mol)
C-N: CO[C]=O + C1C[N]OC1, 74.7
C-O: [CH3] (methyl radical) + [O]C(=O)N1CCCO1, 86.5
C-H: COC(=O)N1[CH]CCO1 + [H] (hydrogen atom), 94.9
C-H: COC(=O)N1CC[CH]O1 + [H] (hydrogen atom), 95.7
C-O: C[O] (methoxy radical) + O=[C]N1CCCO1, 98.2
C-H: COC(=O)N1C[CH]CO1 + [H] (hydrogen atom), 99.4
C-H: [CH2]OC(=O)N1CCCO1 + [H] (hydrogen atom), 99.6

## CC(C)C1CCCC(CN)O1

C-C: CC(C)C1CCC[CH]O1 + [CH2]N, 82.0
C-C: C[CH]C (isopropyl radical) + NCC1CCC[CH]O1, 86.3
C-N: [CH2]C1CCCC(C(C)C)O1 + [NH2] (amino radical), 87.5
C-C: [CH3] (methyl radical) + C[CH]C1CCCC(CN)O1, 88.9
C-H: CC(C)C1CCCC([CH]N)O1 + [H] (hydrogen atom), 92.2
C-H: CC(C)[C]1CCCC(CN)O1 + [H] (hydrogen atom), 95.4
C-H: CC(C)C1CCC[C](CN)O1 + [H] (hydrogen atom), 96.2
C-H: C[C](C)C1CCCC(CN)O1 + [H] (hydrogen atom), 97.6
C-H: CC(C)C1C[CH]CC(CN)O1 + [H] (hydrogen atom), 98.8
C-H: CC(C)C1[CH]CCC(CN)O1 + [H] (hydrogen atom), 100.2
C-H: CC(C)C1CC[CH]C(CN)O1 + [H] (hydrogen atom), 100.6
N-H: CC(C)C1CCCC(C[NH])O1 + [H] (hydrogen atom), 100.8
C-H: [CH2]C(C)C1CCCC(CN)O1 + [H] (hydrogen atom), 101.8

## C[Si](C)(C)C=CC(=O)CS(C)(=O)=O

C-S: [CH2]C(=O)C=C[Si](C)(C)C + C[S](=O)=O, 65.7
C-S: C[Si](C)(C)C=CC(=O)C[S](=O)=O + [CH3] (methyl radical), 74.1
C-C: C[Si](C)(C)C=C[C]=O + [CH2]S(C)(=O)=O, 85.8
C-Si: [CH3] (methyl radical) + C[Si](C)C=CC(=O)CS(C)(=O)=O, 90.5
C-C: [CH]=C[Si](C)(C)C + CS(=O)(=O)C[C]=O, 96.3
C-H: C[Si](C)(C)C=CC(=O)[CH]S(C)(=O)=O + [H] (hydrogen atom), 98.6
C-H: [CH2][Si](C)(C)C=CC(=O)CS(C)(=O)=O + [H] (hydrogen atom), 101.5
C-H: C[Si](C)(C)C=[C]C(=O)CS(C)(=O)=O + [H] (hydrogen atom), 102.7
C-Si: C[Si](C)C + [CH]=CC(=O)CS(C)(=O)=O, 102.8
C-H: C[Si](C)(C)[C]=CC(=O)CS(C)(=O)=O + [H] (hydrogen atom), 103.4
C-H: [CH2]S(=O)(=O)CC(=O)C=C[Si](C)(C)C + [H] (hydrogen atom), 104.6

## COc1cc(OC)cc(C(C)(C)C)c1

C-O: [CH3] (methyl radical) + COc1cc([O])cc(C(C)(C)C)c1, 63.3
C-C: COc1cc(OC)cc([C](C)C)c1 + [CH3] (methyl radical), 76.3
C-H: [CH2]Oc1cc(OC)cc(C(C)(C)C)c1 + [H] (hydrogen atom), 97.5
C-C: COc1c[c]cc(OC)c1 + C[C](C)C (tert-butyl radical), 98.4
C-O: C[O] (methoxy radical) + COc1c[c]cc(C(C)(C)C)c1, 101.7
C-H: [CH2]C(C)(C)c1cc(OC)cc(OC)c1 + [H] (hydrogen atom), 101.9
C-H: COc1[c]c(C(C)(C)C)cc(OC)c1 + [H] (hydrogen atom), 112.3
C-H: COc1[c]c(OC)cc(C(C)(C)C)c1 + [H] (hydrogen atom), 113.6

## CC(C)(C)C1C(=O)NC(=O)C1c1ccccc1

C-C: C[C](C)C (tert-butyl radical) + O=C1[CH]C(c2ccccc2)C(=O)N1, 81.6
C-H: CC(C)(C)C1[C](c2ccccc2)C(=O)NC1=O + [H] (hydrogen atom), 83.2
C-C: [CH3] (methyl radical) + C[C](C)C1C(=O)NC(=O)C1c1ccccc1, 86.6
C-H: CC(C)(C)[C]1C(=O)NC(=O)C1c1ccccc1 + [H] (hydrogen atom), 90.7
C-C: CC(C)(C)C1[CH]C(=O)NC1=O + [c]1ccccc1 (phenyl radical), 96.0
C-H: [CH2]C(C)(C)C1C(=O)NC(=O)C1c1ccccc1 + [H] (hydrogen atom), 101.9
C-H: CC(C)(C)C1C(=O)NC(=O)C1c1[c]cccc1 + [H] (hydrogen atom), 111.6
C-H: CC(C)(C)C1C(=O)NC(=O)C1c1c[c]ccc1 + [H] (hydrogen atom), 112.7
C-H: CC(C)(C)C1C(=O)NC(=O)C1c1cc[c]cc1 + [H] (hydrogen atom), 113.1

## COC(=O)C1C(=O)NC1C1CCC1

C-O: [CH3] (methyl radical) + [O]C(=O)C1C(=O)NC1C1CCC1, 89.2
C-C: COC(=O)C1[CH]NC1=O + [CH]1CCC1, 92.2
C-C: CO[C]=O + O=C1[CH]C(C2CCC2)N1, 93.2
C-H: COC(=O)C1[C](C2CCC2)NC1=O + [H] (hydrogen atom), 97.2
C-H: COC(=O)[C]1C(=O)NC1C1CCC1 + [H] (hydrogen atom), 97.8
C-H: COC(=O)C1C(=O)NC1[C]1CCC1 + [H] (hydrogen atom), 98.5
C-H: COC(=O)C1C(=O)NC1C1[CH]CC1 + [H] (hydrogen atom), 100.0
C-H: COC(=O)C1C(=O)NC1C1C[CH]C1 + [H] (hydrogen atom), 100.1
C-H: [CH2]OC(=O)C1C(=O)NC1C1CCC1 + [H] (hydrogen atom), 100.2
C-O: C[O] (methoxy radical) + O=[C]C1C(=O)NC1C1CCC1, 101.5
N-H: COC(=O)C1C(=O)[N]C1C1CCC1 + [H] (hydrogen atom), 108.2

## NC1COCCC1C=NO

N-O: [N]=CC1CCOCC1N + [OH] (hydroxyl radical), 61.3
O-H: NC1COCCC1C=N[O] + [H] (hydrogen atom), 84.0
C-H: NC1COCC[C]1C=NO + [H] (hydrogen atom), 84.6
C-N: [NH2] (amino radical) + ON=CC1[CH]COCC1, 88.7
C-H: N[C]1COCCC1C=NO + [H] (hydrogen atom), 93.5
C-H: NC1[CH]OCCC1C=NO + [H] (hydrogen atom), 96.5
C-C: NC1[CH]CCOC1 + [CH]=NO, 96.7
C-H: NC1CO[CH]CC1C=NO + [H] (hydrogen atom), 96.7
C-H: NC1COC[CH]C1C=NO + [H] (hydrogen atom), 100.6
N-H: [NH]C1COCCC1C=NO + [H] (hydrogen atom), 100.9
C-H: NC1COCCC1[C]=NO + [H] (hydrogen atom), 104.1

## CCC1CC(=O)N(SC)C1

C-S: CCC1CC(=O)N([S])C1 + [CH3] (methyl radical), 64.2
N-S: CCC1C[N]C(=O)C1 + C[S], 72.4
C-C: [CH2]C (ethyl radical) + CSN1C[CH]CC1=O, 87.6
C-C: [CH3] (methyl radical) + [CH2]C1CC(=O)N(SC)C1, 89.9
C-H: CCC1[CH]N(SC)C(=O)C1 + [H] (hydrogen atom), 93.9
C-H: CCC1[CH]C(=O)N(SC)C1 + [H] (hydrogen atom), 95.2
C-H: [CH2]SN1CC(CC)CC1=O + [H] (hydrogen atom), 95.4
C-H: CC[C]1CC(=O)N(SC)C1 + [H] (hydrogen atom), 96.8
C-H: C[CH]C1CC(=O)N(SC)C1 + [H] (hydrogen atom), 99.1
C-H: [CH2]CC1CC(=O)N(SC)C1 + [H] (hydrogen atom), 101.4